Bond dissociation enthalpies, calculated (gas phase, 298.15 K, from a machine-learned potential, ±0.5 kcal/mol)

CC(=O)OCBr

bond  radicals formed       bond dissociation enthalpy (kcal/mol)
C-Br  [CH2]OC(C)=O + [Br]   66.2
C-O   CC([O])=O + [CH2]Br   84.4
C-C   [CH3] + O=[C]OCBr     93.8
C-O   C[C]=O + [O]CBr       94.5
C-H   [CH2]C(=O)OCBr + [H]  96.6
C-H   CC(=O)O[CH]Br + [H]   97.6

CS(=O)C(Cl)CCCl

bond  radicals formed             bond dissociation enthalpy (kcal/mol)
C-S   C[S]=O + Cl[CH]CCCl         50.8
C-S   [CH3] + O=[S]C(Cl)CCCl      55.4
C-Cl  CS(=O)[CH]CCCl + [Cl]       81.8
C-Cl  [CH2]CC(Cl)S(C)=O + [Cl]    85.3
C-C   [CH2]C(Cl)S(C)=O + [CH2]Cl  88.4
C-C   CS(=O)[CH]Cl + [CH2]CCl     89.0
C-H   CS(=O)[C](Cl)CCCl + [H]     96.1
C-H   CS(=O)C(Cl)C[CH]Cl + [H]    98.1
C-H   CS(=O)C(Cl)[CH]CCl + [H]    98.5
C-H   [CH2]S(=O)C(Cl)CCCl + [H]   101.9

NC(=O)c1csc(CO)n1

bond  radicals formed              bond dissociation enthalpy (kcal/mol)
C-H   NC(=O)c1csc([CH]O)n1 + [H]   79.3
C-O   [CH2]c1nc(C(N)=O)cs1 + [OH]  80.1
C-C   NC(=O)c1cs[c]n1 + [CH2]O     100.3
C-N   [NH2] + O=[C]c1csc(CO)n1     103.2
O-H   NC(=O)c1csc(C[O])n1 + [H]    105.5
C-C   N[C]=O + OCc1n[c]cs1         105.9
N-H   [NH]C(=O)c1csc(CO)n1 + [H]   115.5
C-H   NC(=O)c1[c]sc(CO)n1 + [H]    120.7

COCCC(=O)OCC#N

bond  radicals formed            bond dissociation enthalpy (kcal/mol)
C-O   COCCC([O])=O + [CH2]C#N    77.0
C-C   [CH2]OC + [CH2]C(=O)OCC#N  83.5
C-O   [CH3] + N#CCOC(=O)CC[O]    84.7
C-O   C[O] + [CH2]CC(=O)OCC#N    86.2
C-H   COCCC(=O)O[CH]C#N + [H]    90.6
C-H   COC[CH]C(=O)OCC#N + [H]    95.5
C-H   CO[CH]CC(=O)OCC#N + [H]    95.7
C-H   [CH2]OCCC(=O)OCC#N + [H]   96.7
C-C   [CH2]COC + N#CCO[C]=O      96.8
C-O   COCC[C]=O + N#CC[O]        101.1
C-C   [CH2]OC(=O)CCOC + [C]#N    114.7

CC(C)N1CCOC(N)C1

bond  radicals formed             bond dissociation enthalpy (kcal/mol)
C-N   C[CH]C + NC1C[N]CCO1        78.7
C-C   [CH3] + C[CH]N1CCOC(N)C1    81.3
C-N   CC(C)N1C[CH]OCC1 + [NH2]    91.0
C-H   CC(C)N1[CH]C(N)OCC1 + [H]   91.6
C-H   CC(C)N1[CH]COC(N)C1 + [H]   91.9
C-H   C[C](C)N1CCOC(N)C1 + [H]    92.1
C-H   CC(C)N1CCO[C](N)C1 + [H]    96.1
C-H   CC(C)N1C[CH]OC(N)C1 + [H]   97.0
C-H   [CH2]C(C)N1CCOC(N)C1 + [H]  101.4
N-H   CC(C)N1CCOC([NH])C1 + [H]   102.7

OCc1ccncc1Br

bond  radicals formed         bond dissociation enthalpy (kcal/mol)
C-O   [OH] + [CH2]c1ccncc1Br  82.4
C-Br  OCc1[c]cncc1 + [Br]     82.6
C-H   O[CH]c1ccncc1Br + [H]   82.8
C-C   [CH2]O + Brc1[c]ccnc1   101.1
O-H   [O]Cc1ccncc1Br + [H]    105.3
C-H   OCc1c[c]ncc1Br + [H]    108.2
C-H   OCc1ccn[c]c1Br + [H]    108.5
C-H   OCc1[c]cncc1Br + [H]    113.9

CC(F)CN(C)C

bond  radicals formed        bond dissociation enthalpy (kcal/mol)
C-N   C[N]CC(C)F + [CH3]     77.1
C-N   [CH2]C(C)F + C[N]C     79.4
C-C   C[CH]F + [CH2]N(C)C    81.8
C-H   CC(F)[CH]N(C)C + [H]   90.0
C-H   [CH2]N(C)CC(C)F + [H]  91.7
C-C   [CH3] + CN(C)C[CH]F    92.1
C-H   C[C](F)CN(C)C + [H]    97.3
C-H   [CH2]C(F)CN(C)C + [H]  102.9
C-F   C[CH]CN(C)C + [F]      113.8

C1Cc2n[nH]nc2CO1

bond  radicals formed            bond dissociation enthalpy (kcal/mol)
C-H   [CH]1OCCc2n[nH]nc21 + [H]  86.6
C-H   [CH]1COCc2n[nH]nc21 + [H]  91.4
C-H   [CH]1Cc2n[nH]nc2CO1 + [H]  97.3
N-H   C1CC2=N[N]N=C2CO1 + [H]    106.4